Distorted molecules, calculated positions (Å) and forces (eV/Å, ±0.009). Atoms in the order of the SMILES, hydrogens last

## C#CC[C@](O)(CO)OC

Energy above the relaxed shape: 5.66 eV

| atom | x (Å) | y (Å) | z (Å) | Fx (eV/Å) | Fy (eV/Å) | Fz (eV/Å) |
| --- | --- | --- | --- | --- | --- | --- |
| C1 | 0.61 | 2.87 | -1.49 | 2.61 | 4.58 | -6.72 |
| C2 | 0.24 | 2.31 | -0.55 | -0.01 | 0.78 | -0.15 |
| C3 | -0.26 | 1.56 | 0.43 | 4.32 | -6.63 | 2.99 |
| C4 | -0.37 | 0.01 | 0.06 | -0.96 | -0.45 | -1.21 |
| O5 | -1.01 | -0.09 | -1.12 | -9.42 | -10.85 | 9.94 |
| C6 | -1.16 | -0.76 | 1.04 | 0.24 | -3.75 | 1.89 |
| O7 | -0.36 | -0.76 | 2.29 | -8.09 | 3.52 | -0.13 |
| O8 | 0.77 | -0.69 | -0.12 | 2.22 | 9.18 | 5.32 |
| C9 | 1.19 | -1.75 | -0.63 | -2.35 | -6.39 | -2.33 |
| H10 | 0.96 | 3.54 | -2.42 | -0.95 | -2.07 | 2.76 |
| H11 | 0.28 | 1.53 | 1.37 | 1.03 | 0.34 | 0.08 |
| H12 | -1.12 | 1.66 | 0.81 | -6.54 | 1.80 | 1.60 |
| H13 | -0.70 | 0.39 | -1.65 | 7.10 | 11.25 | -12.33 |
| H14 | -1.48 | -1.89 | 0.61 | 1.68 | 2.61 | 0.94 |
| H15 | -2.14 | -0.50 | 1.37 | -0.65 | 1.34 | 0.03 |
| H16 | 0.38 | -1.17 | 2.23 | 6.55 | -3.82 | -1.13 |
| H17 | 0.74 | -2.59 | -0.06 | 1.67 | -0.56 | 0.41 |
| H18 | 2.24 | -1.67 | -0.79 | 0.93 | -0.77 | -0.17 |
| H19 | 0.58 | -1.96 | -1.49 | 0.60 | -0.11 | -1.80 |

## C=CC/C(Cc1ccc(OC)cc1)=N\C

Energy above the relaxed shape: 0.78 eV

| atom | x (Å) | y (Å) | z (Å) | Fx (eV/Å) | Fy (eV/Å) | Fz (eV/Å) |
| --- | --- | --- | --- | --- | --- | --- |
| C1 | 0.40 | 0.53 | -3.26 | 1.12 | 1.16 | -4.68 |
| C2 | 0.01 | 0.57 | -2.04 | -0.97 | -0.49 | 2.46 |
| C3 | -0.80 | 1.71 | -1.46 | 0.47 | -2.46 | 2.51 |
| C4 | -0.06 | 2.26 | -0.23 | -0.54 | 0.82 | -1.30 |
| C5 | -0.53 | 1.81 | 1.09 | -0.69 | 0.14 | 1.87 |
| C6 | -0.34 | 0.33 | 1.30 | 3.79 | 1.82 | 0.34 |
| C7 | 1.01 | -0.17 | 1.42 | -1.77 | 1.16 | -0.56 |
| C8 | 1.24 | -1.49 | 1.51 | 1.31 | -0.94 | 0.30 |
| C9 | 0.17 | -2.39 | 1.54 | 1.05 | -1.46 | 0.19 |
| O10 | 0.56 | -3.71 | 1.64 | -0.55 | -0.19 | 0.29 |
| C11 | -0.50 | -4.67 | 1.72 | -0.76 | 2.45 | -1.77 |
| C12 | -1.10 | -1.95 | 1.47 | -0.42 | 0.62 | -0.11 |
| C13 | -1.31 | -0.55 | 1.37 | -4.18 | -1.86 | -0.22 |
| N14 | 0.88 | 3.11 | -0.26 | 0.80 | 0.29 | -0.91 |
| C15 | 1.39 | 3.55 | -1.58 | 1.29 | -0.87 | 1.37 |
| H16 | 0.98 | -0.27 | -3.74 | -0.38 | 0.33 | 0.57 |
| H17 | 0.19 | 1.41 | -3.98 | 0.22 | -1.30 | 1.14 |
| H18 | 0.24 | -0.30 | -1.41 | -0.19 | 0.50 | 0.09 |
| H19 | -1.75 | 1.27 | -1.09 | 0.38 | 0.32 | -0.26 |
| H20 | -1.03 | 2.40 | -2.20 | -0.26 | 1.49 | -1.22 |
| H21 | -0.03 | 2.42 | 1.89 | -0.13 | -0.65 | -0.79 |
| H22 | -1.60 | 2.05 | 1.22 | 0.23 | -0.16 | -0.27 |
| H23 | 1.79 | 0.55 | 1.37 | 0.73 | 0.42 | 0.04 |
| H24 | 2.27 | -1.88 | 1.58 | -0.69 | 0.17 | -0.05 |
| H25 | -0.10 | -5.62 | 1.79 | 1.04 | -1.71 | 0.13 |
| H26 | -1.12 | -4.58 | 0.80 | 0.36 | -0.32 | 0.22 |
| H27 | -1.19 | -4.49 | 2.51 | -0.25 | 0.28 | 1.04 |
| H28 | -1.93 | -2.63 | 1.45 | -0.37 | -0.09 | 0.11 |
| H29 | -2.37 | -0.22 | 1.29 | 0.90 | -0.21 | 0.07 |
| H30 | 0.70 | 3.46 | -2.38 | -0.92 | 0.08 | -0.85 |
| H31 | 2.26 | 2.88 | -1.85 | -0.63 | 0.66 | 0.34 |
| H32 | 1.75 | 4.57 | -1.49 | 0.01 | 0.01 | -0.08 |

## CC/C=C/C=C\C=C\C(=O)O

Energy above the relaxed shape: 2.46 eV

| atom | x (Å) | y (Å) | z (Å) | Fx (eV/Å) | Fy (eV/Å) | Fz (eV/Å) |
| --- | --- | --- | --- | --- | --- | --- |
| C1 | 3.33 | -2.65 | -0.49 | 0.01 | -0.01 | 0.01 |
| C2 | 2.21 | -2.40 | 0.52 | -0.02 | -0.03 | 0.00 |
| C3 | 1.99 | -0.94 | 0.76 | 0.04 | 0.03 | 0.01 |
| C4 | 0.85 | -0.28 | 0.49 | -0.02 | 0.03 | -0.01 |
| C5 | 0.71 | 1.14 | 0.72 | 0.06 | -0.11 | 0.00 |
| C6 | -0.39 | 1.89 | 0.48 | -0.18 | 0.07 | -0.05 |
| C7 | -1.63 | 1.39 | -0.05 | 0.44 | -0.23 | 0.12 |
| C8 | -2.71 | 2.17 | -0.28 | -0.83 | -0.84 | -0.47 |
| C9 | -3.94 | 1.59 | -0.83 | -1.05 | -5.95 | -1.53 |
| O10 | -4.16 | 0.08 | -1.20 | 1.11 | 8.67 | 2.10 |
| O11 | -4.90 | 2.52 | -0.98 | 0.78 | -1.61 | -0.05 |
| H12 | 3.07 | -2.23 | -1.46 | 0.00 | 0.00 | -0.01 |
| H13 | 3.51 | -3.72 | -0.61 | -0.01 | 0.02 | 0.01 |
| H14 | 4.26 | -2.19 | -0.16 | 0.00 | -0.01 | 0.00 |
| H15 | 1.28 | -2.85 | 0.18 | 0.01 | 0.01 | 0.01 |
| H16 | 2.48 | -2.87 | 1.47 | 0.00 | 0.01 | 0.00 |
| H17 | 2.84 | -0.38 | 1.15 | -0.02 | -0.01 | -0.01 |
| H18 | 0.01 | -0.84 | 0.10 | -0.01 | 0.00 | 0.00 |
| H19 | 1.58 | 1.65 | 1.12 | -0.01 | 0.00 | 0.00 |
| H20 | -0.35 | 2.95 | 0.70 | 0.00 | 0.00 | 0.00 |
| H21 | -1.73 | 0.34 | -0.29 | -0.06 | 0.01 | -0.02 |
| H22 | -2.70 | 3.23 | -0.07 | -0.13 | 0.03 | -0.04 |
| H23 | -5.67 | 2.05 | -1.34 | -0.12 | -0.09 | -0.06 |

## C=C[C@H](Cl)OC/C=C/C#N

Energy above the relaxed shape: 0.85 eV

| atom | x (Å) | y (Å) | z (Å) | Fx (eV/Å) | Fy (eV/Å) | Fz (eV/Å) |
| --- | --- | --- | --- | --- | --- | --- |
| C1 | -0.56 | 0.44 | 2.72 | -0.06 | 0.03 | -0.02 |
| C2 | 0.61 | -0.18 | 2.55 | 0.06 | -0.04 | -0.01 |
| C3 | 1.16 | -0.56 | 1.22 | 0.01 | 0.00 | 0.02 |
| Cl4 | 2.83 | 0.16 | 1.08 | -0.01 | -0.01 | 0.00 |
| O5 | 0.35 | -0.13 | 0.20 | 0.00 | -0.01 | -0.02 |
| C6 | 0.68 | -0.68 | -1.06 | -0.01 | -0.02 | -0.01 |
| C7 | -0.26 | -0.18 | -2.09 | 0.49 | -0.34 | 0.19 |
| C8 | -1.23 | 0.71 | -1.85 | 2.67 | -1.31 | 3.49 |
| C9 | -2.03 | 1.12 | -2.81 | -8.52 | 4.49 | -10.05 |
| N10 | -2.81 | 1.53 | -3.73 | 5.24 | -2.78 | 6.20 |
| H11 | -1.18 | 0.71 | 1.87 | 0.01 | -0.01 | 0.02 |
| H12 | -0.91 | 0.69 | 3.71 | 0.00 | 0.00 | 0.00 |
| H13 | 1.23 | -0.44 | 3.40 | -0.01 | 0.01 | -0.01 |
| H14 | 1.35 | -1.63 | 1.16 | 0.00 | 0.02 | 0.00 |
| H15 | 1.71 | -0.40 | -1.33 | 0.02 | 0.00 | 0.00 |
| H16 | 0.64 | -1.77 | -1.01 | 0.00 | 0.00 | 0.00 |
| H17 | -0.12 | -0.57 | -3.09 | -0.02 | 0.01 | -0.01 |
| H18 | -1.38 | 1.12 | -0.87 | 0.13 | -0.05 | 0.19 |

## O=C(/C=C(\O)c1ccc(Cl)cc1)CC1CCC1

Energy above the relaxed shape: 10.47 eV

| atom | x (Å) | y (Å) | z (Å) | Fx (eV/Å) | Fy (eV/Å) | Fz (eV/Å) |
| --- | --- | --- | --- | --- | --- | --- |
| O1 | -0.96 | 1.63 | 0.54 | -2.56 | 18.17 | 3.30 |
| C2 | -0.84 | 0.59 | 0.29 | 3.43 | -21.55 | -2.11 |
| C3 | 0.57 | -0.23 | 0.41 | 0.94 | 4.91 | -0.87 |
| C4 | 1.67 | 0.72 | 0.50 | -1.02 | -6.46 | 0.47 |
| O5 | 1.42 | 1.99 | 0.57 | 4.16 | 0.83 | 0.32 |
| C6 | 3.19 | 0.02 | 0.66 | -15.84 | -9.00 | -7.82 |
| C7 | 4.07 | 0.77 | 0.89 | 0.08 | 13.10 | 5.01 |
| C8 | 5.25 | 0.47 | 0.91 | 13.57 | -7.86 | -0.77 |
| C9 | 5.73 | -0.88 | 0.57 | -6.30 | 0.08 | -1.02 |
| Cl10 | 7.24 | -1.48 | 0.59 | 2.34 | -0.29 | 0.32 |
| C11 | 4.63 | -1.82 | 0.12 | 0.07 | 1.37 | -1.80 |
| C12 | 3.38 | -1.28 | -0.11 | -0.75 | 2.94 | 4.30 |
| C13 | -1.98 | -0.43 | 0.19 | -1.54 | -1.64 | 3.01 |
| C14 | -3.32 | 0.23 | 0.04 | 1.91 | 2.74 | -0.55 |
| C15 | -4.64 | -0.51 | -0.25 | 3.37 | -4.66 | 3.03 |
| C16 | -4.81 | 0.40 | -1.27 | -8.17 | 4.33 | -6.32 |
| C17 | -3.39 | 0.92 | -1.52 | -3.91 | 3.45 | 6.16 |
| H18 | 0.73 | -1.29 | 0.23 | -0.46 | 0.49 | 0.25 |
| H19 | 0.50 | 2.16 | 0.51 | -1.89 | 0.29 | 0.06 |
| H20 | 3.79 | 1.73 | 1.34 | 0.18 | 0.17 | -0.41 |
| H21 | 6.06 | 0.92 | 1.33 | 1.70 | 2.39 | 0.89 |
| H22 | 4.63 | -2.77 | -0.43 | 1.62 | -0.04 | 0.78 |
| H23 | 2.45 | -1.77 | -0.43 | 1.12 | -0.09 | -0.18 |
| H24 | -2.11 | -1.06 | 1.29 | 1.16 | 1.47 | -2.77 |
| H25 | -1.79 | -1.15 | -0.59 | 0.16 | -0.32 | -0.07 |
| H26 | -3.33 | 1.07 | 0.83 | -0.53 | -1.21 | -1.28 |
| H27 | -4.25 | -1.48 | -0.70 | -0.78 | 0.52 | 0.73 |
| H28 | -5.28 | -0.75 | 0.64 | 0.15 | 0.55 | -1.20 |
| H29 | -5.71 | 1.18 | -0.91 | 2.94 | -0.89 | -0.64 |
| H30 | -5.55 | 0.12 | -2.28 | 2.24 | 0.01 | 2.24 |
| H31 | -3.47 | 2.13 | -1.36 | 1.06 | -2.98 | -1.23 |
| H32 | -2.85 | 0.43 | -2.23 | 1.55 | -0.78 | -1.84 |

## O=S(=O)(O)O/C=C/CC(F)(F)F

Energy above the relaxed shape: 7.26 eV

| atom | x (Å) | y (Å) | z (Å) | Fx (eV/Å) | Fy (eV/Å) | Fz (eV/Å) |
| --- | --- | --- | --- | --- | --- | --- |
| O1 | 0.03 | 2.11 | -2.86 | 2.37 | -5.25 | -0.35 |
| S2 | 0.71 | 0.74 | -2.95 | -1.87 | 0.87 | -0.16 |
| O3 | 0.83 | -0.06 | -4.21 | 0.44 | 2.89 | 3.61 |
| O4 | 2.07 | 0.88 | -1.99 | 1.31 | -3.82 | -5.12 |
| O5 | 0.02 | -0.45 | -1.96 | -1.20 | 2.74 | 0.11 |
| C6 | -0.55 | 0.10 | -0.76 | 2.06 | 1.69 | 3.56 |
| C7 | -0.45 | -0.67 | 0.42 | -1.96 | 10.65 | -1.44 |
| C8 | -1.08 | -0.16 | 1.71 | 2.58 | -19.43 | 0.83 |
| C9 | -0.15 | -0.46 | 2.86 | 3.54 | 2.06 | -7.23 |
| F10 | 0.15 | -1.68 | 2.97 | 1.02 | -3.81 | -0.76 |
| F11 | -0.38 | -0.05 | 3.94 | -4.21 | 3.45 | 9.27 |
| F12 | 1.06 | 0.31 | 2.62 | -0.42 | -1.22 | -1.28 |
| H13 | 2.69 | 0.03 | -2.60 | -2.26 | 3.59 | 2.95 |
| H14 | -0.64 | 1.34 | -0.55 | 0.15 | -3.56 | -1.50 |
| H15 | -0.51 | -1.58 | 0.30 | 0.52 | -9.92 | -1.06 |
| H16 | -1.34 | 0.64 | 1.61 | -5.10 | 17.23 | -1.40 |
| H17 | -2.15 | -0.85 | 1.85 | 3.03 | 1.84 | -0.02 |